Bond lengths and angles (computed, isolated molecules, atoms numbered as in the SMILES, hydrogens last):

**C#C[C@H]1[C@H]2CCC[C@H]2S[C@@H]1F**

bond: length (Å)
C1#C2: 1.205
C2-C3: 1.462
C3-C4: 1.544
C4-C5: 1.543
C5-C6: 1.538
C6-C7: 1.528
C7-C8: 1.526
C8-S9: 1.819
S9-C10: 1.791
C10-F11: 1.391
C10-C3: 1.527
C8-C4: 1.546

angle: value (degrees)
C1-C2-C3: 179.0
C2-C3-C4: 114.4
C2-C3-C10: 110.0
C4-C3-C10: 105.3
C3-C4-C5: 116.1
C3-C4-C8: 107.8
C5-C4-C8: 105.4
C4-C5-C6: 105.6
C5-C6-C7: 103.9
C6-C7-C8: 101.8
C7-C8-S9: 116.2
C7-C8-C4: 104.9
S9-C8-C4: 108.1
C8-S9-C10: 93.8

**C#C[C@H]1[C@H]2CCC[C@@H]2S[C@H]1F**

bond: length (Å)
C1#C2: 1.205
C2-C3: 1.461
C3-C4: 1.526
C4-C5: 1.521
C5-C6: 1.558
C6-C7: 1.557
C7-C8: 1.517
C8-S9: 1.806
S9-C10: 1.831
C10-F11: 1.375
C10-C3: 1.552
C8-C4: 1.518

angle: value (degrees)
C1-C2-C3: 178.2
C2-C3-C4: 111.8
C2-C3-C10: 111.7
C4-C3-C10: 103.8
C3-C4-C5: 124.5
C3-C4-C8: 105.7
C5-C4-C8: 102.3
C4-C5-C6: 102.7
C5-C6-C7: 106.8
C6-C7-C8: 101.9
C7-C8-S9: 121.9
C7-C8-C4: 102.2
S9-C8-C4: 104.1
C8-S9-C10: 92.3

**C[C@H]1SCS[C@H](B(O)O)[C@]1(O)N(C)c1nnns1**

bond: length (Å)
C1-C2: 1.522
C2-S3: 1.823
S3-C4: 1.794
C4-S5: 1.819
S5-C6: 1.820
C6-B7: 1.593
B7-O8: 1.369
B7-O9: 1.356
C6-C10: 1.552
C10-O11: 1.395
C10-N12: 1.499
N12-C13: 1.458
N12-C14: 1.343
C14:N15: 1.331
N15:N16: 1.347
N16:N17: 1.269
N17:S18: 1.702
C10-C2: 1.543
S18:C14: 1.721

angle: value (degrees)
C1-C2-S3: 111.8
C1-C2-C10: 112.8
S3-C2-C10: 111.8
C2-S3-C4: 100.5
S3-C4-S5: 112.5
C4-S5-C6: 98.5
S5-C6-B7: 110.5
S5-C6-C10: 111.3
B7-C6-C10: 116.3
C6-B7-O8: 119.5
C6-B7-O9: 121.8
O8-B7-O9: 118.3
C6-C10-O11: 112.2
C6-C10-N12: 108.4

**C[C@H]1SCS[C@H](B(O)O)[C@@]1(O)N(C)c1nnns1**

bond: length (Å)
C1-C2: 1.523
C2-S3: 1.814
S3-C4: 1.795
C4-S5: 1.798
S5-C6: 1.824
C6-B7: 1.632
B7-O8: 1.347
B7-O9: 1.356
C6-C10: 1.551
C10-O11: 1.410
C10-N12: 1.497
N12-C13: 1.460
N12-C14: 1.348
C14:N15: 1.329
N15:N16: 1.346
N16:N17: 1.271
N17:S18: 1.696
C10-C2: 1.552
S18:C14: 1.723

angle: value (degrees)
C1-C2-S3: 105.9
C1-C2-C10: 116.6
S3-C2-C10: 113.7
C2-S3-C4: 98.6
S3-C4-S5: 112.4
C4-S5-C6: 98.8
S5-C6-B7: 108.7
S5-C6-C10: 117.3
B7-C6-C10: 114.3
C6-B7-O8: 123.7
C6-B7-O9: 119.3
O8-B7-O9: 117.0
C6-C10-O11: 103.0
C6-C10-N12: 113.3

**C[C@H]1SCS[C@@H](B(O)O)[C@]1(O)N(C)c1nnns1**

bond: length (Å)
C1-C2: 1.521
C2-S3: 1.825
S3-C4: 1.792
C4-S5: 1.820
S5-C6: 1.816
C6-B7: 1.591
B7-O8: 1.355
B7-O9: 1.364
C6-C10: 1.545
C10-O11: 1.391
C10-N12: 1.515
N12-C13: 1.458
N12-C14: 1.345
C14:N15: 1.329
N15:N16: 1.349
N16:N17: 1.272
N17:S18: 1.697
C10-C2: 1.542
S18:C14: 1.721

angle: value (degrees)
C1-C2-S3: 112.2
C1-C2-C10: 112.2
S3-C2-C10: 113.0
C2-S3-C4: 100.5
S3-C4-S5: 113.4
C4-S5-C6: 100.0
S5-C6-B7: 108.7
S5-C6-C10: 111.0
B7-C6-C10: 109.9
C6-B7-O8: 123.6
C6-B7-O9: 117.1
O8-B7-O9: 119.3
C6-C10-O11: 110.9
C6-C10-N12: 109.6

**C[C@H]1SCS[C@@H](B(O)O)[C@@]1(O)N(C)c1nnns1**

bond: length (Å)
C1-C2: 1.522
C2-S3: 1.810
S3-C4: 1.794
C4-S5: 1.799
S5-C6: 1.809
C6-B7: 1.595
B7-O8: 1.352
B7-O9: 1.367
C6-C10: 1.564
C10-O11: 1.407
C10-N12: 1.476
N12-C13: 1.466
N12-C14: 1.362
C14:N15: 1.323
N15:N16: 1.354
N16:N17: 1.272
N17:S18: 1.689
C10-C2: 1.543
S18:C14: 1.720

angle: value (degrees)
C1-C2-S3: 107.1
C1-C2-C10: 112.5
S3-C2-C10: 115.1
C2-S3-C4: 98.3
S3-C4-S5: 113.8
C4-S5-C6: 100.6
S5-C6-B7: 108.7
S5-C6-C10: 121.1
B7-C6-C10: 107.5
C6-B7-O8: 125.7
C6-B7-O9: 115.5
O8-B7-O9: 118.9
C6-C10-O11: 105.5
C6-C10-N12: 111.2